Computed geometry (gas phase, Å, at the energy minimum)

27
C7H16N2O2
C 0.1969 -0.8456 0.8790
N -0.5129 -1.2383 -0.0962
H -0.5380 -0.6474 -3.4011
H 0.4667 1.5625 -1.4260
C 0.9036 2.0004 0.4168
O -0.3400 -0.7889 2.1203
H -1.7196 0.7526 -1.1368
H -0.1587 1.7727 0.5568
C -1.7041 -1.1779 2.2310
H -1.8471 -2.1936 1.8695
C 0.0288 -1.2872 -1.4407
H -1.9398 -1.1070 3.2876
H -2.3430 -0.5122 1.6530
C -0.9589 -0.6419 -2.3961
H 1.0521 3.0417 0.7140
H 2.7831 1.3942 1.2395
H 0.9907 -0.7827 -1.5425
H 1.4208 1.2420 2.3467
H -1.8830 -1.2263 -2.4084
H 2.1052 -0.5408 -0.0292
H -1.7423 1.2325 -2.6883
C 1.7355 1.0991 1.3121
N -1.1826 0.7523 -1.9963
O 1.2641 1.8404 -0.9412
H 2.1425 -0.9872 1.6723
H 0.1556 -2.3338 -1.7255
C 1.6246 -0.3794 0.9296
SMILES: CO/C(CCCO)=N/CCN